One bond to hydrogen stretched or pressed, calculated positions (Å) and forces (eV/Å, ±0.009). Atoms in the order of the SMILES, hydrogens last

molecule	bond	relaxed length (Å)	length (Å)	force on H, away from its neighbour (eV/Å)	energy above the relaxed shape (eV)
Cc1ccc(CC(=O)O/N=C/S(C)(=O)=O)cc1	C1–H20	1.091	1.200	-2.611	0.159
CS(=O)(=O)C/C(O)=C/C1CC1	O7–H17	0.970	0.853	8.460	0.425
C#C/C=N\CC(N)=O	C5–H12	1.091	1.309	-3.854	0.516

## Cc1ccc(CC(=O)O/N=C/S(C)(=O)=O)cc1

atom x y z Fx Fy Fz
C1 -2.494 -4.268 -0.120 1.829 -0.779 -1.204
C2 -2.234 -2.851 0.304 0.041 -0.060 -0.066
C3 -2.634 -1.780 -0.493 -0.003 0.009 0.009
C4 -2.368 -0.468 -0.116 -0.001 0.011 0.016
C5 -1.699 -0.196 1.074 -0.025 -0.022 -0.050
C6 -1.382 1.223 1.481 -0.005 0.028 0.010
C7 0.086 1.490 1.278 -0.002 0.007 0.003
O8 0.954 1.372 2.084 0.012 -0.001 0.017
O9 0.289 1.864 -0.039 -0.017 -0.004 -0.013
N10 1.649 2.017 -0.337 0.019 0.006 0.005
C11 1.786 2.352 -1.552 -0.028 -0.001 -0.008
S12 3.428 2.599 -2.167 0.008 0.038 -0.046
C13 4.452 2.314 -0.768 -0.001 -0.048 0.024
O14 3.511 3.976 -2.546 -0.003 -0.051 0.015
O15 3.653 1.572 -3.138 -0.003 0.020 0.020
C16 -1.298 -1.262 1.877 -0.001 -0.035 0.016
C17 -1.565 -2.571 1.496 0.011 0.024 0.012
H18 -3.379 -4.334 -0.749 0.072 -0.033 -0.060
H19 -2.637 -4.916 0.743 0.081 -0.036 -0.046
H20 -1.567 -4.700 -0.748 -2.028 0.918 1.365
H21 -3.163 -1.973 -1.417 0.003 -0.003 -0.010
H22 -2.689 0.349 -0.749 0.004 -0.007 0.000
H23 -1.590 1.379 2.537 0.005 -0.002 -0.007
H24 -1.967 1.925 0.891 0.004 -0.006 0.000
H25 0.982 2.505 -2.266 0.010 -0.004 0.005
H26 5.466 2.448 -1.139 0.009 0.004 -0.009
H27 4.299 1.300 -0.411 0.005 0.028 -0.013
H28 4.220 3.043 0.001 -0.006 0.008 0.007
H29 -0.773 -1.065 2.802 0.002 -0.002 0.005
H30 -1.252 -3.386 2.134 0.008 -0.009 0.004

## CS(=O)(=O)C/C(O)=C/C1CC1

atom x y z Fx Fy Fz
C1 -1.025 -2.697 -0.140 -0.001 -0.004 0.014
S2 0.672 -2.777 -0.612 -0.009 -0.047 -0.243
O3 0.742 -2.584 -2.042 -0.018 -0.006 0.164
O4 1.260 -3.943 -0.028 0.008 0.006 0.042
C5 1.406 -1.332 0.126 0.006 0.019 -0.013
C6 0.817 -0.054 -0.385 0.001 0.084 0.139
O7 0.936 0.181 -1.723 -0.488 7.251 4.087
C8 0.253 0.849 0.424 -0.007 0.022 -0.021
C9 -0.309 2.128 -0.031 0.000 0.006 0.018
C10 -0.158 3.349 0.845 0.013 0.010 -0.010
C11 -1.501 2.702 0.697 -0.011 0.002 0.009
H12 -1.097 -2.801 0.939 -0.009 -0.001 0.001
H13 -1.445 -1.754 -0.479 -0.008 -0.008 -0.001
H14 -1.506 -3.537 -0.637 0.013 0.021 0.009
H15 1.301 -1.422 1.205 0.002 0.021 -0.006
H16 2.460 -1.430 -0.144 -0.001 -0.006 0.002
H17 0.983 -0.569 -2.126 0.512 -7.341 -4.179
H18 0.234 0.635 1.486 -0.002 -0.006 -0.001
H19 -0.269 2.292 -1.097 0.003 0.001 -0.016
H20 0.363 3.220 1.782 -0.004 -0.003 -0.005
H21 0.010 4.296 0.355 -0.005 -0.019 0.009
H22 -1.884 2.139 1.536 0.003 -0.001 0.002
H23 -2.250 3.208 0.108 0.003 -0.003 -0.003

## C#C/C=N\CC(N)=O

atom x y z Fx Fy Fz
C1 3.119 0.033 1.053 0.066 0.002 -0.017
C2 1.949 0.045 1.349 -0.118 0.034 0.025
C3 0.554 0.061 1.685 0.061 -0.020 0.027
N4 -0.403 0.030 0.841 0.126 0.099 -0.252
C5 -0.058 -0.026 -0.571 1.740 2.647 -0.679
C6 -1.278 -0.051 -1.475 0.166 0.225 -0.107
N7 -2.467 -0.016 -0.841 -0.032 -0.015 0.037
O8 -1.146 -0.096 -2.684 -0.033 -0.050 0.016
H9 4.148 0.024 0.791 0.001 -0.004 0.004
H10 0.301 0.103 2.738 0.000 -0.018 0.000
H11 0.531 -0.917 -0.797 0.134 0.154 -0.042
H12 0.669 1.005 -0.921 -2.133 -3.056 0.985
H13 -3.307 -0.037 -1.388 0.027 -0.003 0.002
H14 -2.491 0.014 0.162 -0.004 0.005 0.000